**Calculated bonds broken and formed (gas phase, 298.15 K, bond dissociation enthalpies in kJ/mol, ±2 kJ/mol)**

C=CCCC(C=C)C(F)(F)F + [H][H] -> F + C=CCCC(C=C)C(F)F
Broken: F-C in C=CCCC(C=C)C(F)(F)F 535.1, H-H in [H][H] 435.4
Formed: F-H in F 570.3, C-H in C=CCCC(C=C)C(F)F 426.0
ΔH = 970.5 - 996.3 = -25.8 kJ/mol

C=CCCC(C=C)CC#N + CCl -> CC#N + C=CCCC(C=C)CCl
Broken: C-C in C=CCCC(C=C)CC#N 512.1, C-Cl in CCl 349.7
Formed: C-C in CC#N 511.7, C-Cl in C=CCCC(C=C)CCl 359.2
ΔH = 861.8 - 870.9 = -9.1 kJ/mol

C=CCCC(C=C)CC(=O)O + F -> O=C(O)F + C=CCCC(C)C=C
Broken: C-C in C=CCCC(C=C)CC(=O)O 388.0, F-H in F 570.3
Formed: C-F in O=C(O)F 508.9, C-H in C=CCCC(C)C=C 428.5
ΔH = 958.3 - 937.4 = 20.9 kJ/mol

C=CCCC(C=C)CC(C)=O + F -> C=CC(F)CC(C)=O + C=CCC
Broken: C-C in C=CCCC(C=C)CC(C)=O 313.9, F-H in F 570.3
Formed: C-F in C=CC(F)CC(C)=O 417.1, C-H in C=CCC 425.1
ΔH = 884.2 - 842.2 = 42.0 kJ/mol

C=CCCC(C=C)CCO + F -> C=CF + C=CC(CC)CCO
Broken: C-C in C=CCCC(C=C)CCO 417.9, F-H in F 570.3
Formed: C-F in C=CF 519.4, C-H in C=CC(CC)CCO 419.0
ΔH = 988.2 - 938.4 = 49.8 kJ/mol